Geometry and vibrations (computed, isolated molecules, Å, at the energy minimum)

C/N=C(/CC1CC1)[Si](C)(C)C, C9H19NSi

30
C/N=C(/CC1CC1)[Si](C)(C)C
H 0.188 3.745 2.332
C -0.386 3.335 1.516
C -0.392 -3.017 -0.606
H -1.648 0.516 1.437
Si 0.288 -1.418 0.089
C 2.085 -1.187 -0.373
H 0.748 -2.390 2.299
H -1.451 -0.902 -3.243
H -0.275 -3.110 -1.683
H 2.470 -0.253 0.040
H -1.418 3.652 1.480
H 0.168 -1.123 -2.550
H 0.510 -0.653 2.464
H -0.198 0.286 -3.556
H 2.685 -2.005 0.030
N -1.065 0.413 -1.681
C -1.218 1.055 0.589
H -1.996 1.683 0.151
C -0.084 1.935 1.064
H 2.236 -1.159 -1.452
H 0.122 -3.859 -0.138
C 0.152 -1.545 1.950
H -0.879 -1.719 2.262
H 0.719 1.432 1.589
H 1.365 3.354 0.143
C -0.746 0.093 -0.483
C -0.599 -0.386 -2.798
H -1.454 -3.111 -0.375
C 0.319 3.097 0.206
H -0.245 3.243 -0.704

Vibrational wavenumbers, cm⁻¹: 28, 59, 70, 88, 108, 136, 140, 153, 181, 190, 203, 211, 240, 248, 278, 302, 370, 394, 482, 536, 624, 664, 684, 697, 706, 770, 777, 784, 810, 842, 864, 866, 873, 895, 957, 980, 1033, 1050, 1074, 1082, 1117, 1135, 1158, 1202, 1204, 1227, 1270, 1290, 1291, 1298, 1313, 1414, 1436, 1456, 1459, 1462, 1468, 1471, 1473, 1477, 1483, 1490, 1511, 1518, 1655, 3021, 3027, 3028, 3029, 3032, 3086, 3096, 3103, 3106, 3107, 3108, 3118, 3121, 3131, 3142, 3145, 3154, 3227, 3240
Zero-point energy: 686 kJ/mol
Entropy at 298.15 K (vibrations below 60 cm^-1 counted as 60): 517.4 J/(mol K)
Rotational constants (GHz): 1.266, 0.645, 0.534

N#CN1CCN(O)CC1, C5H9N3O

18
N#CN1CCN(O)CC1
C -0.675 -0.717 2.506
C -0.655 -0.567 -1.141
N 0.550 0.238 -1.300
H -1.513 -1.837 0.364
O 0.403 0.922 -2.555
H 0.645 1.379 1.865
H 1.176 0.635 -3.046
C 0.670 0.624 1.084
H 0.252 -1.955 0.228
C 0.582 1.278 -0.280
N -0.485 -0.262 1.258
C -0.601 -1.270 0.200
H -0.682 -1.302 -1.942
N -0.870 -1.091 3.588
H -0.312 1.910 -0.341
H 1.604 0.059 1.167
H -1.551 0.061 -1.204
H 1.462 1.895 -0.449

Vibrational wavenumbers, cm⁻¹: 78, 153, 195, 253, 290, 323, 355, 374, 461, 486, 528, 606, 615, 769, 815, 863, 966, 993, 1036, 1067, 1094, 1138, 1166, 1196, 1221, 1240, 1279, 1306, 1355, 1360, 1376, 1394, 1403, 1430, 1494, 1499, 1506, 1517, 2278, 3006, 3007, 3020, 3021, 3116, 3118, 3124, 3125, 3829
Zero-point energy: 394 kJ/mol
Entropy at 298.15 K (vibrations below 60 cm^-1 counted as 60): 372.5 J/(mol K)
Rotational constants (GHz): 4.748, 0.983, 0.850

Fc1csc(Cl)n1, C3HClFNS

8
Fc1csc(Cl)n1
H -0.354 -2.253 -0.003
S -1.053 -0.193 -1.181
C 0.558 -0.389 0.717
F 1.334 -0.831 1.691
C -0.229 -1.187 -0.049
C -0.258 1.175 -0.511
N 0.555 0.945 0.472
Cl -0.553 2.732 -1.137

Vibrational wavenumbers, cm⁻¹: 201, 239, 277, 399, 493, 529, 566, 670, 722, 729, 877, 994, 1082, 1182, 1372, 1474, 1591, 3279
Zero-point energy: 100 kJ/mol
Entropy at 298.15 K (vibrations below 60 cm^-1 counted as 60): 329.7 J/(mol K)
Rotational constants (GHz): 3.694, 1.336, 0.981

c1cc(NC[C@@H]2CCCCN2)no1, C9H15N3O

28
c1cc(NC[C@@H]2CCCCN2)no1
C 2.300 0.961 2.331
C 1.234 -1.123 1.428
H 3.232 1.418 2.667
H 1.483 -0.336 -0.552
N -2.832 -1.456 -1.760
H 2.836 -1.064 2.880
C 1.757 1.709 1.118
C -2.179 -0.350 -2.040
N 0.540 1.111 0.570
H 1.583 1.049 3.152
C -3.954 -0.305 -3.300
H -2.564 1.377 -3.444
H 2.506 1.707 0.322
H -0.776 0.914 -1.332
C 2.511 -0.513 1.997
H 0.457 -1.139 2.200
H -4.783 -0.161 -3.970
H 1.404 -2.157 1.121
H 1.550 2.750 1.363
H -0.441 -1.894 -0.616
C -0.568 -0.856 -0.311
C -2.860 0.435 -3.021
O -3.973 -1.433 -2.581
H -1.340 -0.847 0.471
C 0.730 -0.305 0.243
H -0.195 1.176 1.270
H 3.311 -0.601 1.256
N -0.969 -0.069 -1.461

Vibrational wavenumbers, cm⁻¹: 39, 62, 74, 138, 163, 214, 247, 290, 331, 346, 438, 457, 466, 508, 575, 582, 638, 711, 759, 769, 808, 822, 862, 882, 882, 909, 921, 929, 951, 976, 987, 1033, 1066, 1077, 1095, 1123, 1142, 1145, 1164, 1173, 1191, 1231, 1252, 1291, 1296, 1322, 1329, 1359, 1373, 1378, 1389, 1397, 1400, 1445, 1476, 1490, 1491, 1496, 1502, 1506, 1523, 1562, 1639, 2975, 3009, 3017, 3021, 3025, 3032, 3071, 3076, 3083, 3090, 3091, 3263, 3285, 3465, 3570
Zero-point energy: 641 kJ/mol
Entropy at 298.15 K (vibrations below 60 cm^-1 counted as 60): 446.2 J/(mol K)
Rotational constants (GHz): 2.763, 0.313, 0.289